# Binding of pairs of molecules, computed (gas phase, best geometry found, against the relaxed molecules far apart, machine-learned potential, ±0.4 kJ/mol)

pair                                            binding energy (kJ/mol)  closest contact
CSC=S with acetone, CC(C)=O                     29.6                     H···O 2.36 Å
C[C@@](O)([SiH3])C#N with acetic acid, CC(=O)O  53.6                     H···O 1.86 Å
NN1CC1 with hydrogen sulfide, S                 19.0                     N···H 2.11 Å